**Conformers, calculated (gas phase, atoms numbered as in the SMILES, hydrogens last, machine-learned potential, ±0.004 eV)**

**CS(=O)(=O)[C@H]1CC[C@H]1[C@H]1CO1**

| conformer | shape | ΔE (eV) |
| --- | --- | --- |
| 1 | C1-S2-C5-C6 -37°; C7-C8-C9-C10 -42° | 0.000 |
| 2 | C1-S2-C5-C6 76°; C7-C8-C9-C10 -160° | 0.011 |
| 3 | C1-S2-C5-C6 -172°; C7-C8-C9-C10 -151° | 0.042 |
| 4 | C1-S2-C5-C6 77°; C7-C8-C9-C10 -51° | 0.062 |
| 5 | C1-S2-C5-C6 -175°; C7-C8-C9-C10 -50° | 0.117 |

**CS(=O)(=O)[C@H]1CC[C@@H]1[C@H]1CO1**

| conformer | shape | ΔE (eV) |
| --- | --- | --- |
| 1 | C1-S2-C5-C6 66°; C7-C8-C9-C10 -137° | 0.000 |
| 2 | C1-S2-C5-C6 -174°; C7-C8-C9-C10 105° | 0.040 |
| 3 | C1-S2-C5-C6 -176°; C7-C8-C9-C10 -130° | 0.100 |
| 4 | C1-S2-C5-C6 -173°; C7-C8-C9-C10 113° | 0.110 |
| 5 | C1-S2-C5-C6 72°; C7-C8-C9-C10 -29° | 0.134 |

**CS(=O)(=O)[C@H]1CC[C@@H]1CC(=O)O**

| conformer | shape | ΔE (eV) |
| --- | --- | --- |
| 1 | C1-S2-C5-C6 74°; C7-C8-C9-C10 -53°; C8-C9-C10-O11 -8°; C9-C10-O12-H24 178° | 0.000 |
| 2 | C1-S2-C5-C6 72°; C7-C8-C9-C10 70°; C8-C9-C10-O11 0°; C9-C10-O12-H24 -180° | 0.033 |
| 3 | C1-S2-C5-C6 -179°; C7-C8-C9-C10 -55°; C8-C9-C10-O11 -12°; C9-C10-O12-H24 179° | 0.072 |
| 4 | C1-S2-C5-C6 -48°; C7-C8-C9-C10 73°; C8-C9-C10-O11 7°; C9-C10-O12-H24 -179° | 0.079 |